Enthalpies of isomers, calculated (gas phase, 298.15 K)

C6H12O2 (±1.5 kJ/mol)

isomer: relative enthalpy (kJ/mol)
- CC[C@H](C)OC(C)=O: 0
- C=CC[C@H](O)[C@H](C)O: 115
- C=C(C)C[C@H](O)CO: 117
- COC/C=C(\C)OC: 202
- C=C(C)C(CO)CO: 136
- CO[C@H]1CO[C@H](C)C1: 135
- CCOCCC(C)=O: 97
- CCCC(=O)OCC: 16

C6H11N3OSi (±2 kJ/mol)

- C[Si](C)(C)c1nncn1C=O: 74
- C[Si](C)(CO)c1cncnn1: 193
- C=C(c1nnno1)[Si](C)(C)C: 248
- C[Si](C)(C)Oc1cnncn1: 0
- C[Si](C)(C)C(=O)c1cnn[nH]1: 142
- C[Si](C)(C)/C=C/c1nnno1: 253

C8H10O2 (±0.8 kJ/mol)

- C=CO[C@H](C#CC)/C=C/O: 5
- C=CO[C@H](C#CC)/C=C\O: 0

C8H14FO3P (±1 kJ/mol)

- CP(C)[C@H]1CC[C@](O)(C(=O)O)[C@H]1F: 5
- CP(C)[C@H]1CC[C@@](O)(C(=O)O)[C@@H]1F: 0
- CP(C)[C@H]1CC[C@@](O)(C(=O)O)[C@H]1F: 5
- CP(C)[C@H]1CC[C@](O)(C(=O)O)[C@@H]1F: 3